Tautomers (computed, gas phase, 298.15 K, ±0.009 to 0.02 eV)

| tautomer A | tautomer B | ΔH (A to B) (eV) | ΔG (A to B) (eV) | B at equilibrium (%) |
| --- | --- | --- | --- | --- |
| O=CC[SiH3] | OC=C[SiH3] | 0.301 | 0.322 | <1 |
| C=CCOC=CCC(=C)O | C=CCOC=CCC(C)=O | -0.454 | -0.512 | >99 |
| C=CCOC=CC=C(C)O | C=CCOC=CCC(C)=O | -0.206 | -0.238 | >99 |
| C=CCOCC=N | C=CCOC=CN | -0.031 | -0.020 | 69 |
| C=CCOCC=O | C=CCOC=CO | 0.206 | 0.244 | <1 |
| C=COC=C(O)O | C=COCC(=O)O | -1.014 | -0.988 | >99 |
| C=COC=C(O)OC | C=COCC(=O)OC | -1.101 | -1.080 | >99 |